## Reaction thermochemistry (calculated, isolated molecules, 298.15 K, ±0.6 kcal/mol)

reaction: type; ΔH (kcal/mol); ΔG (kcal/mol)
CCNC(=O)NC(=O)O + ClCl → O=C(O)NC(=O)NCCCl + Cl: chlorination of a saturated carbon; -28.6; -27.7
CCNC(=O)NC(=O)O + ClCl → CC(Cl)NC(=O)NC(=O)O + Cl: chlorination of a saturated carbon; -28.8; -27.7
CCNC(=O)NC(=O)O + C → CC + CNC(=O)NC(=O)O: exchange of groups with methane; 4.7; 3.3
CCNC(=O)NC(=O)O + O → CCNC(N)=O + O=C(O)O: hydrolysis of the C(=O)-N bond; 6.6; 5.7
CCNC(=O)NC(=O)O + CO → CCNC(=O)NC(=O)OC + O: esterification with methanol; -0.4; 0.5
CCNC(=O)NC(=O)O + O → CCNC(=O)O + NC(=O)O: hydrolysis of the C(=O)-N bond; 1.1; -0.9
CCNC(=O)NC(=O)O + CN → CCNC(=O)NC(=O)NC + O: condensation of the acid with methylamine; -5.4; -5.1